Reaction enthalpies from bond strengths (calculated, isolated molecules, 298.15 K, bond dissociation enthalpies in kcal/mol, ±0.6 kcal/mol)

O=C1CC(c2ccc(F)cc2)N1 + CCl -> C + O=C1CC(Cl)(c2ccc(F)cc2)N1
Broken: H-C in O=C1CC(c2ccc(F)cc2)N1 86.6, C-Cl in CCl 83.6
Formed: H-C in C 104.7, C-Cl in O=C1CC(Cl)(c2ccc(F)cc2)N1 71.7
ΔH = 170.2 - 176.4 = -6.2 kcal/mol

O=C1CC(c2ccco2)N1 + N -> NC1CC(=O)N1 + c1ccoc1
Broken: C-C in O=C1CC(c2ccco2)N1 110.6, N-H in N 107.2
Formed: C-N in NC1CC(=O)N1 89.6, C-H in c1ccoc1 119.9
ΔH = 217.8 - 209.5 = 8.3 kcal/mol